Calculated isomers (isolated molecules, 298.15 K):

**C5H7FO3S (±0.8 kJ/mol)**

isomer: relative enthalpy (kJ/mol)
CS(=O)(=O)CC(=O)/C=C\F: 6.3
CS(=O)(=O)CC(=O)/C=C/F: 0.0

**C7H8F2N2O (±2 kJ/mol)**

CO[C@H](c1cccnn1)C(F)F: 183.9
Cc1cnnc(OC(C)(F)F)c1: 84.3
CC(=O)Cc1cc(C(F)F)[nH]n1: 69.0
OCc1nccnc1CC(F)F: 47.5
CCC(F)(F)c1cncc(O)n1: 0.0

**C11H11NO3 (±3 kJ/mol)**

C=CC[C@H]1O[C@@H]1c1ccc([N+](=O)[O-])cc1: 349.6
C=CCOc1cccc(/C=N/O)c1C=O: 220.4
Nc1ccc([C@H](O)/C=C/C(=O)C=O)cc1: 43.1
CO[C@](O)(CC=O)c1ccc(C#N)cc1: 0.0

**C3H7Cl2N (±1.2 kJ/mol)**

CN(C)C(Cl)Cl: 65.9
NCCC(Cl)Cl: 33.8
NC[C@H](Cl)CCl: 20.2
NC(CCl)CCl: 17.9
N[C@H](Cl)CCCl: 0.0

**C12H20N2O5S (±1.3 kJ/mol)**

COC(=O)[C@H]1C[C@H](OC)[C@](C#N)(N(C)C)[C@H]1S(C)(=O)=O: 21.9
COC(=O)[C@H]1C[C@@H](OC)[C@](C#N)(N(C)C)[C@H]1S(C)(=O)=O: 20.6
COC(=O)[C@H]1C[C@H](OC)[C@](C#N)(N(C)C)[C@@H]1S(C)(=O)=O: 5.1
COC(=O)[C@H]1C[C@H](OC)[C@@](C#N)(N(C)C)[C@@H]1S(C)(=O)=O: 0.0

**C8H18N2 (±0.8 kJ/mol)**

CN(/C=C/N)CC(C)(C)C: 10.9
CN(/C=C\N)CC(C)(C)C: 0.0

**C10H16O (±0.9 kJ/mol)**

C=C(C)[C@H]1C=CCC[C@H]1CO: 6.6
C=C(C)[C@H]1C=CCC[C@@H]1CO: 0.0

**C9H19N3 (±0.9 kJ/mol)**

C1CNC[C@H]2CCCN[C@@H]2NC1: 0.4
C1CNC[C@H]2CCCN[C@H]2NC1: 0.0